**Calculated electron affinities of radicals (isolated molecules, 298.15 K, ±0.5 kcal/mol)**

radical: anion, electron affinity (kcal/mol)
- [NH]N1CCN(Cl)CC1: [NH-]N1CCN(Cl)CC1, 11.5
- C=NC[CH]C#N: C=NC[CH-]C#N, 39.0
- O=C(O)[CH]CSCCO: O=C(O)[CH-]CSCCO, 55.0
- [O]CCSCCC(=O)O: O=C(O)CCSCC[O-], 58.3
- [O]C(=O)CCSCCO: O=C([O-])CCSCCO, 91.9